Computed bond lengths and angles (gas phase, atoms numbered as in the SMILES, hydrogens last)

**Fc1ccc(-c2ccn[nH]2)cc1**

{"bond": "F1-C2", "length_angstrom": 1.342}
{"bond": "C2:C3", "length_angstrom": 1.382}
{"bond": "C3:C4", "length_angstrom": 1.389}
{"bond": "C4:C5", "length_angstrom": 1.397}
{"bond": "C5-C6", "length_angstrom": 1.462}
{"bond": "C6:C7", "length_angstrom": 1.382}
{"bond": "C7:C8", "length_angstrom": 1.407}
{"bond": "C8:N9", "length_angstrom": 1.329}
{"bond": "N9:N10", "length_angstrom": 1.344}
{"bond": "C5:C11", "length_angstrom": 1.397}
{"bond": "C11:C12", "length_angstrom": 1.388}
{"bond": "C12:C2", "length_angstrom": 1.384}
{"bond": "N10:C6", "length_angstrom": 1.356}
{"bond": "C3-H13", "length_angstrom": 1.080}
{"bond": "C4-H14", "length_angstrom": 1.082}
{"bond": "C7-H15", "length_angstrom": 1.075}
{"bond": "C8-H16", "length_angstrom": 1.076}
{"bond": "N10-H17", "length_angstrom": 1.003}
{"bond": "C11-H18", "length_angstrom": 1.081}
{"bond": "C12-H19", "length_angstrom": 1.080}

{"angle": "F1-C2-C3", "value_degrees": 118.9}
{"angle": "F1-C2-C12", "value_degrees": 118.9}
{"angle": "C3-C2-C12", "value_degrees": 122.2}
{"angle": "C2-C3-C4", "value_degrees": 118.5}
{"angle": "C3-C4-C5", "value_degrees": 120.9}
{"angle": "C4-C5-C6", "value_degrees": 121.2}
{"angle": "C4-C5-C11", "value_degrees": 118.8}
{"angle": "C6-C5-C11", "value_degrees": 120.0}
{"angle": "C5-C6-C7", "value_degrees": 131.7}
{"angle": "C5-C6-N10", "value_degrees": 122.8}
{"angle": "C7-C6-N10", "value_degrees": 105.6}
{"angle": "C6-C7-C8", "value_degrees": 104.9}
{"angle": "C7-C8-N9", "value_degrees": 111.9}
{"angle": "C8-N9-N10", "value_degrees": 104.1}

**O/N=C/[C@H]1CCN[C@@H]2CCCN[C@H]12**

{"bond": "O1-N2", "length_angstrom": 1.406}
{"bond": "N2=C3", "length_angstrom": 1.273}
{"bond": "C3-C4", "length_angstrom": 1.492}
{"bond": "C4-C5", "length_angstrom": 1.534}
{"bond": "C5-C6", "length_angstrom": 1.516}
{"bond": "C6-N7", "length_angstrom": 1.467}
{"bond": "N7-C8", "length_angstrom": 1.464}
{"bond": "C8-C9", "length_angstrom": 1.525}
{"bond": "C9-C10", "length_angstrom": 1.528}
{"bond": "C10-C11", "length_angstrom": 1.520}
{"bond": "C11-N12", "length_angstrom": 1.460}
{"bond": "N12-C13", "length_angstrom": 1.459}
{"bond": "C13-C4", "length_angstrom": 1.546}
{"bond": "C13-C8", "length_angstrom": 1.532}
{"bond": "O1-H14", "length_angstrom": 0.959}
{"bond": "C3-H15", "length_angstrom": 1.090}
{"bond": "C4-H16", "length_angstrom": 1.092}
{"bond": "C5-H17", "length_angstrom": 1.093}
{"bond": "C5-H18", "length_angstrom": 1.090}
{"bond": "C6-H19", "length_angstrom": 1.096}
{"bond": "C6-H20", "length_angstrom": 1.090}
{"bond": "N7-H21", "length_angstrom": 1.010}
{"bond": "C8-H22", "length_angstrom": 1.095}
{"bond": "C9-H23", "length_angstrom": 1.091}
{"bond": "C9-H24", "length_angstrom": 1.093}
{"bond": "C10-H25", "length_angstrom": 1.091}
{"bond": "C10-H26", "length_angstrom": 1.092}
{"bond": "C11-H27", "length_angstrom": 1.089}
{"bond": "C11-H28", "length_angstrom": 1.102}
{"bond": "N12-H29", "length_angstrom": 1.012}
{"bond": "C13-H30", "length_angstrom": 1.104}

{"angle": "O1-N2-C3", "value_degrees": 110.6}
{"angle": "N2-C3-C4", "value_degrees": 119.9}
{"angle": "C3-C4-C5", "value_degrees": 110.5}
{"angle": "C3-C4-C13", "value_degrees": 110.8}
{"angle": "C5-C4-C13", "value_degrees": 111.3}
{"angle": "C4-C5-C6", "value_degrees": 110.3}
{"angle": "C5-C6-N7", "value_degrees": 109.6}
{"angle": "C6-N7-C8", "value_degrees": 115.1}
{"angle": "N7-C8-C9", "value_degrees": 109.8}
{"angle": "N7-C8-C13", "value_degrees": 113.6}
{"angle": "C9-C8-C13", "value_degrees": 109.8}
{"angle": "C8-C9-C10", "value_degrees": 111.9}
{"angle": "C9-C10-C11", "value_degrees": 110.4}
{"angle": "C10-C11-N12", "value_degrees": 109.4}

**O/N=C/[C@H]1CCN[C@@H]2CCCN[C@@H]12**

{"bond": "O1-N2", "length_angstrom": 1.407}
{"bond": "N2=C3", "length_angstrom": 1.273}
{"bond": "C3-C4", "length_angstrom": 1.497}
{"bond": "C4-C5", "length_angstrom": 1.536}
{"bond": "C5-C6", "length_angstrom": 1.521}
{"bond": "C6-N7", "length_angstrom": 1.458}
{"bond": "N7-C8", "length_angstrom": 1.455}
{"bond": "C8-C9", "length_angstrom": 1.520}
{"bond": "C9-C10", "length_angstrom": 1.525}
{"bond": "C10-C11", "length_angstrom": 1.521}
{"bond": "C11-N12", "length_angstrom": 1.458}
{"bond": "N12-C13", "length_angstrom": 1.454}
{"bond": "C13-C4", "length_angstrom": 1.531}
{"bond": "C13-C8", "length_angstrom": 1.527}
{"bond": "O1-H14", "length_angstrom": 0.959}
{"bond": "C3-H15", "length_angstrom": 1.087}
{"bond": "C4-H16", "length_angstrom": 1.093}
{"bond": "C5-H17", "length_angstrom": 1.090}
{"bond": "C5-H18", "length_angstrom": 1.091}
{"bond": "C6-H19", "length_angstrom": 1.089}
{"bond": "C6-H20", "length_angstrom": 1.101}
{"bond": "N7-H21", "length_angstrom": 1.012}
{"bond": "C8-H22", "length_angstrom": 1.102}
{"bond": "C9-H23", "length_angstrom": 1.093}
{"bond": "C9-H24", "length_angstrom": 1.093}
{"bond": "C10-H25", "length_angstrom": 1.092}
{"bond": "C10-H26", "length_angstrom": 1.091}
{"bond": "C11-H27", "length_angstrom": 1.089}
{"bond": "C11-H28", "length_angstrom": 1.101}
{"bond": "N12-H29", "length_angstrom": 1.012}
{"bond": "C13-H30", "length_angstrom": 1.103}

{"angle": "O1-N2-C3", "value_degrees": 110.6}
{"angle": "N2-C3-C4", "value_degrees": 118.6}
{"angle": "C3-C4-C5", "value_degrees": 111.9}
{"angle": "C3-C4-C13", "value_degrees": 111.7}
{"angle": "C5-C4-C13", "value_degrees": 109.5}
{"angle": "C4-C5-C6", "value_degrees": 112.0}
{"angle": "C5-C6-N7", "value_degrees": 108.9}
{"angle": "C6-N7-C8", "value_degrees": 111.4}
{"angle": "N7-C8-C9", "value_degrees": 110.9}
{"angle": "N7-C8-C13", "value_degrees": 108.7}
{"angle": "C9-C8-C13", "value_degrees": 109.4}
{"angle": "C8-C9-C10", "value_degrees": 110.6}
{"angle": "C9-C10-C11", "value_degrees": 110.5}
{"angle": "C10-C11-N12", "value_degrees": 109.2}